# Conformers, calculated (gas phase, atoms numbered as in the SMILES, hydrogens last, from a machine-learned potential, ±0.4 kJ/mol)

## CS(=O)(=O)c1ccncn1

{"conformer": "1", "shape": "C1-S2-C5-C6 -139°", "energy_above_the_lowest_kj_per_mol": 0.00}
{"conformer": "2", "shape": "C1-S2-C5-C6 0°", "energy_above_the_lowest_kj_per_mol": 22.71}

## CS(=O)(=O)c1nccc(-c2ccco2)n1

{"conformer": "1", "shape": "C1-S2-C5-N6 0°; C8-C9-C10-C11 180°", "energy_above_the_lowest_kj_per_mol": 0.00}
{"conformer": "2", "shape": "C1-S2-C5-N6 180°; C8-C9-C10-C11 -179°", "energy_above_the_lowest_kj_per_mol": 3.09}
{"conformer": "3", "shape": "C1-S2-C5-N6 -180°; C8-C9-C10-C11 1°", "energy_above_the_lowest_kj_per_mol": 12.10}
{"conformer": "4", "shape": "C1-S2-C5-N6 1°; C8-C9-C10-C11 0°", "energy_above_the_lowest_kj_per_mol": 13.50}

## CS(=O)(=O)c1nccc(C(F)F)n1

{"conformer": "1", "shape": "C1-S2-C5-N6 0°; C8-C9-C10-F11 -57°", "energy_above_the_lowest_kj_per_mol": 0.00}
{"conformer": "2", "shape": "C1-S2-C5-N6 172°; C8-C9-C10-F11 20°", "energy_above_the_lowest_kj_per_mol": 1.64}
{"conformer": "3", "shape": "C1-S2-C5-N6 180°; C8-C9-C10-F11 58°", "energy_above_the_lowest_kj_per_mol": 2.46}

## CS(=O)(=O)c1nccc(C2CC2)n1

{"conformer": "1", "shape": "C1-S2-C5-N6 0°; C8-C9-C10-C11 145°", "energy_above_the_lowest_kj_per_mol": 0.00}
{"conformer": "2", "shape": "C1-S2-C5-N6 -179°; C8-C9-C10-C11 147°", "energy_above_the_lowest_kj_per_mol": 4.67}
{"conformer": "3", "shape": "C1-S2-C5-N6 0°; C8-C9-C10-C11 34°", "energy_above_the_lowest_kj_per_mol": 9.86}
{"conformer": "4", "shape": "C1-S2-C5-N6 -180°; C8-C9-C10-C11 35°", "energy_above_the_lowest_kj_per_mol": 11.76}

## CS(=O)(=O)c1nccc(CO)n1

{"conformer": "1", "shape": "C1-S2-C5-N6 0°; C8-C9-C10-O11 179°; C9-C10-O11-H20 1°; hydrogen bond O11-H···N12 2.03 Å", "energy_above_the_lowest_kj_per_mol": 0.00}
{"conformer": "2", "shape": "C1-S2-C5-N6 2°; C8-C9-C10-O11 0°; C9-C10-O11-H20 -179°", "energy_above_the_lowest_kj_per_mol": 1.90}
{"conformer": "3", "shape": "C1-S2-C5-N6 -180°; C8-C9-C10-O11 -179°; C9-C10-O11-H20 -1°; hydrogen bond O11-H···N12 2.01 Å", "energy_above_the_lowest_kj_per_mol": 4.73}

## CS(=O)(=O)c1nccc(Oc2ccccc2)n1

{"conformer": "1", "shape": "C1-S2-C5-N6 1°; C8-C9-O10-C11 -178°; C9-O10-C11-C12 -120°", "energy_above_the_lowest_kj_per_mol": 0.00}
{"conformer": "2", "shape": "C1-S2-C5-N6 -3°; C8-C9-O10-C11 176°; C9-O10-C11-C12 -68°", "energy_above_the_lowest_kj_per_mol": 0.08}
{"conformer": "3", "shape": "C1-S2-C5-N6 -2°; C8-C9-O10-C11 -180°; C9-O10-C11-C12 85°", "energy_above_the_lowest_kj_per_mol": 0.19}
{"conformer": "4", "shape": "C1-S2-C5-N6 180°; C8-C9-O10-C11 -180°; C9-O10-C11-C12 -91°", "energy_above_the_lowest_kj_per_mol": 1.44}
{"conformer": "5", "shape": "C1-S2-C5-N6 -164°; C8-C9-O10-C11 -176°; C9-O10-C11-C12 -109°", "energy_above_the_lowest_kj_per_mol": 1.79}